Conformers (computed, gas phase, atoms numbered as in the SMILES, hydrogens last, machine-learned potential, ±0.1 kcal/mol)

C=C(/C=C/[Si](C)(C)C)C(=O)OC:

| conformer | shape | relative energy (kcal/mol) |
| --- | --- | --- |
| 1 | C1-C2-C3-C4 -179°; C3-C4-Si5-C6 -1°; C1-C2-C9-O10 -161°; C2-C9-O11-C12 -178° | 0.00 |
| 2 | C1-C2-C3-C4 -29°; C3-C4-Si5-C6 -120°; C1-C2-C9-O10 -175°; C2-C9-O11-C12 -180° | 0.00 |
| 3 | C1-C2-C3-C4 34°; C3-C4-Si5-C6 -119°; C1-C2-C9-O10 -5°; C2-C9-O11-C12 180° | 0.31 |
| 4 | C1-C2-C3-C4 171°; C3-C4-Si5-C6 -1°; C1-C2-C9-O10 -24°; C2-C9-O11-C12 -178° | 0.96 |

C=C(/C=C\[Si](C)(C)C)C(=O)OC:

| conformer | shape | relative energy (kcal/mol) |
| --- | --- | --- |
| 1 | C1-C2-C3-C4 -49°; C3-C4-Si5-C6 -146°; C1-C2-C9-O10 7°; C2-C9-O11-C12 179° | 0.00 |
| 2 | C1-C2-C3-C4 -45°; C3-C4-Si5-C6 -30°; C1-C2-C9-O10 -169°; C2-C9-O11-C12 -180° | 0.03 |
| 3 | C1-C2-C3-C4 -56°; C3-C4-Si5-C6 -36°; C1-C2-C9-O10 6°; C2-C9-O11-C12 -180° | 0.04 |

C=C(/C=C\[Si](C)(C)C)C1CC1:

| conformer | shape | relative energy (kcal/mol) |
| --- | --- | --- |
| 1 | C1-C2-C3-C4 -58°; C3-C4-Si5-C6 -39°; C1-C2-C9-C10 -21° | 0.00 |
| 2 | C1-C2-C3-C4 -51°; C3-C4-Si5-C6 -35°; C1-C2-C9-C10 94° | 0.19 |

C=C(/C=C/[Si](C)(C)C)[C@H]1CO1:

| conformer | shape | relative energy (kcal/mol) |
| --- | --- | --- |
| 1 | C1-C2-C3-C4 175°; C3-C4-Si5-C6 -117°; C1-C2-C9-C10 -76° | 0.00 |
| 2 | C1-C2-C3-C4 174°; C3-C4-Si5-C6 -176°; C1-C2-C9-C10 -77° | 1.15 |
| 3 | C1-C2-C3-C4 -178°; C3-C4-Si5-C6 -1°; C1-C2-C9-C10 40° | 1.43 |
| 4 | C1-C2-C3-C4 31°; C3-C4-Si5-C6 -122°; C1-C2-C9-C10 -72° | 2.67 |
| 5 | C1-C2-C3-C4 -32°; C3-C4-Si5-C6 -122°; C1-C2-C9-C10 -71° | 2.75 |

C=C(/C=C/[Si](C)(C)C)c1ccc([N+](=O)[O-])cc1:

| conformer | shape | relative energy (kcal/mol) |
| --- | --- | --- |
| 1 | C1-C2-C3-C4 -169°; C3-C4-Si5-C6 122°; C1-C2-C9-C10 -128°; C11-C12-N13-O14 -2° | 0.00 |
| 2 | C1-C2-C3-C4 37°; C3-C4-Si5-C6 121°; C1-C2-C9-C10 32°; C11-C12-N13-O14 -2° | 1.54 |
| 3 | C1-C2-C3-C4 -179°; C3-C4-Si5-C6 -58°; C1-C2-C9-C10 -95°; C11-C12-N13-O14 1° | 1.79 |

C=C(/C=C\[Si](C)(C)C)c1ccc([N+](=O)[O-])cc1:

| conformer | shape | relative energy (kcal/mol) |
| --- | --- | --- |
| 1 | C1-C2-C3-C4 -58°; C3-C4-Si5-C6 -38°; C1-C2-C9-C10 -29°; C11-C12-N13-O14 1° | 0.00 |
| 2 | C1-C2-C3-C4 -155°; C3-C4-Si5-C6 137°; C1-C2-C9-C10 -135°; C11-C12-N13-O14 0° | 0.35 |
| 3 | C1-C2-C3-C4 -133°; C3-C4-Si5-C6 -85°; C1-C2-C9-C10 41°; C11-C12-N13-O14 -180° | 0.88 |
| 4 | C1-C2-C3-C4 68°; C3-C4-Si5-C6 -92°; C1-C2-C9-C10 157°; C11-C12-N13-O14 0° | 1.25 |